Calculated bonds broken and formed (isolated molecules, 298.15 K, bond dissociation enthalpies in kJ/mol, ±2 kJ/mol)

O=Cc1csc(S)n1 + hydrogen chloride (Cl) → Sc1nc(Cl)cs1 + formaldehyde (C=O); broken C-C in O=Cc1csc(S)n1 420, Cl-H in hydrogen chloride (Cl) 431; formed C-Cl in Sc1nc(Cl)cs1 405, C-H in formaldehyde (C=O) 368; ΔH 851 - 773 = 78 kJ/mol

O=Cc1csc([N+](=O)[O-])n1 + hydrogen sulfide (S) → O=Cc1csc(S)n1 + O=[NH+][O-]; broken C-N in O=Cc1csc([N+](=O)[O-])n1 271, S-H in hydrogen sulfide (S) 380; formed C-S in O=Cc1csc(S)n1 364, N-H in O=[NH+][O-] 294; ΔH 651 - 658 = -7 kJ/mol